**Reaction energies (calculated, isolated molecules, 298.15 K, ±0.8 kcal/mol)**

| reaction | heat of reaction (kcal/mol) | ΔG (kcal/mol) |
| --- | --- | --- |
| NC(=O)NN(B(O)O)c1cccc(F)c1 + O = NC(=O)O + NN(B(O)O)c1cccc(F)c1 | 4.8 | 2.6 |
| NC(=O)NN(B(O)O)c1cccc(F)c1 + ClCl = NC(=O)NN(B(O)O)c1cc(F)ccc1Cl + Cl | -23.4 | -23.0 |
| NC(=O)NS(=O)(=O)c1ccno1 + O = NC(=O)O + NS(=O)(=O)c1ccno1 | -2.1 | -3.7 |
| NC(=O)NS(=O)(=O)c1ccno1 + ClCl = NC(=O)NS(=O)(=O)c1oncc1Cl + Cl | -22.5 | -21.4 |
| NC(=O)Nc1ccns1 + O[N+](=O)[O-] = NC(=O)Nc1cc([N+](=O)[O-])ns1 + O | -27.7 | -26.5 |
| NC(=O)Nc1ccns1 + O = N + O=C(O)Nc1ccns1 | -0.3 | -0.1 |
| NC(=O)Nc1nc(Cl)nnc1O + O = N + O=C(O)Nc1nc(Cl)nnc1O | 4.5 | 5.0 |
| NC(=O)Nc1nc(Cl)nnc1O + O = NC(=O)O + Nc1nc(Cl)nnc1O | -0.4 | -2.6 |
| NC(=O)Nc1nnno1 + O = NC(=O)O + Nc1nnno1 | -0.2 | -1.7 |
| NC(=O)Nc1nnno1 + O = N + O=C(O)Nc1nnno1 | 5.6 | 6.0 |
| NC(=O)OB(O)N(N)c1cnns1 + ClCl = NC(=O)OB(O)N(N)c1snnc1Cl + Cl | -22.2 | -21.3 |
| NC(=O)OB(O)N(N)c1cnns1 + O = N + NN(B(O)OC(=O)O)c1cnns1 | 6.2 | 6.8 |
| NC(=O)OB(O)c1nnsc1N=Cc1cccc(Cl)c1 + [H][H] = NC(=O)OB(O)c1nnsc1NCc1cccc(Cl)c1 | -18.5 | -9.9 |
| NC(=O)OB(O)c1nnsc1N=Cc1cccc(Cl)c1 + C = C=Nc1snnc1B(O)OC(N)=O + Cc1cccc(Cl)c1 | 11.4 | 7.5 |
| NC(=O)OC(=O)Sc1nnon1 + O = NC(=O)O + O=C(O)Sc1nnon1 | -8.8 | -10.2 |
| NC(=O)OC(=O)Sc1nnon1 + OO = NC(=O)OC(=O)S(=O)c1nnon1 + O | -35.0 | -33.5 |
| NC(=O)ON=Cn1ncnn1 + [H][H] = NC(=O)ONCn1ncnn1 | -25.7 | -16.0 |
| NC(=O)ON=Cn1ncnn1 + ClCl = NC(=O)ON=Cn1nnc(Cl)n1 + Cl | -24.5 | -24.0 |
| NC(=O)Oc1cc(F)cc(OC(F)(F)F)c1Cl + ClCl = NC(=O)Oc1cc(F)c(Cl)c(OC(F)(F)F)c1Cl + Cl | -22.6 | -21.8 |
| NC(=O)Oc1cc(F)cc(OC(F)(F)F)c1Cl + O[N+](=O)[O-] = NC(=O)Oc1c(Cl)c(OC(F)(F)F)cc(F)c1[N+](=O)[O-] + O | -18.4 | -17.0 |
| NC(=O)Oc1cc([N+](=O)[O-])nnc1C(=O)CO + O = N + O=C(O)Oc1cc([N+](=O)[O-])nnc1C(=O)CO | 6.6 | 7.0 |
| NC(=O)Oc1cc([N+](=O)[O-])nnc1C(=O)CO + O = NC(=O)Oc1cc([N+](=O)[O-])nnc1C(O)(O)CO | -9.1 | 3.9 |